## Computed enthalpies of isomers (gas phase, 298.15 K, ±0.3 kcal/mol)

### C12H15FO

| isomer | relative enthalpy (kcal/mol) |
| --- | --- |
| OCC[C@@H]1CC[C@@H]1c1ccc(F)cc1 | 2.7 |
| OCC[C@@H]1CC[C@H]1c1ccc(F)cc1 | 0.0 |

### C16H15N

| isomer | relative enthalpy (kcal/mol) |
| --- | --- |
| C(=C/c1ccccc1)/C=N\Cc1ccccc1 | 6.3 |
| C(/C=C/c1ccccc1)=N/Cc1ccccc1 | 3.2 |
| C(=C/c1ccccc1)/C=N/Cc1ccccc1 | 2.9 |
| C(=C\c1ccccc1)/C=N/Cc1ccccc1 | 0.0 |

### C5H8O3S

| isomer | relative enthalpy (kcal/mol) |
| --- | --- |
| COC#CCS(C)(=O)=O | 68.1 |
| CS(=O)(=O)C#CCCO | 58.5 |
| C=C(/C=C\O)S(C)(=O)=O | 30.2 |
| CCC(=C=O)S(C)(=O)=O | 26.7 |
| CC(=O)O[C@@H](C=O)CS | 2.2 |
| CC(=O)O[C@@H](S)CC=O | 0.0 |

### C10H12O3

| isomer | relative enthalpy (kcal/mol) |
| --- | --- |
| C#CCC(=C)CO/C=C\OC(C)=O | 0.5 |
| C#CCC(=C)CO/C=C/OC(C)=O | 0.0 |